# Reaction enthalpies from bond strengths (computed, gas phase, 298.15 K, bond dissociation enthalpies in kcal/mol, ±0.5 kcal/mol)

Fc1ncno1 + chlorine, ClCl → hydrogen chloride, Cl + Fc1nc(Cl)no1
Broken: H-C in Fc1ncno1 119.2, Cl-Cl in chlorine, ClCl 57.8
Formed: H-Cl in hydrogen chloride, Cl 103.0, C-Cl in Fc1nc(Cl)no1 99.0
ΔH = 177.0 - 202.0 = -25.0 kcal/mol

Fc1nnoc1F + hydrogen chloride, Cl → Fc1onnc1Cl + hydrogen fluoride, F
Broken: C-F in Fc1nnoc1F 126.8, Cl-H in hydrogen chloride, Cl 103.0
Formed: C-Cl in Fc1onnc1Cl 100.5, F-H in hydrogen fluoride, F 136.3
ΔH = 229.8 - 236.8 = -7.0 kcal/mol

Fc1nnon1 + methane, C → fluoromethane, CF + c1nnon1
Broken: F-C in Fc1nnon1 130.4, C-H in methane, C 104.7
Formed: F-C in fluoromethane, CF 110.3, C-H in c1nnon1 123.1
ΔH = 235.1 - 233.4 = 1.7 kcal/mol